## Computed conformers (gas phase, atoms numbered as in the SMILES, hydrogens last, ±0.1 kcal/mol)

### C=C/C=C(/B(O)O)C(C)=O

conformer	shape	ΔE (kcal/mol)
1	C1-C2-C3-C4 -179°; C3-C4-B5-O6 -15°; C4-B5-O6-H15 179°; C4-B5-O7-H16 -2°; C3-C4-C8-C9 28°; hydrogen bond O7-H···O10 1.86 Å	0.00
2	C1-C2-C3-C4 -180°; C3-C4-B5-O6 -30°; C4-B5-O6-H15 -7°; C4-B5-O7-H16 1°; C3-C4-C8-C9 45°; hydrogen bond O7-H···O10 1.92 Å	3.99
3	C1-C2-C3-C4 180°; C3-C4-B5-O6 -146°; C4-B5-O6-H15 0°; C4-B5-O7-H16 7°; C3-C4-C8-C9 -55°; hydrogen bond O6-H···O10 1.96 Å	4.16
4	C1-C2-C3-C4 179°; C3-C4-B5-O6 13°; C4-B5-O6-H15 5°; C4-B5-O7-H16 179°; C3-C4-C8-C9 -135°	4.97
5	C1-C2-C3-C4 178°; C3-C4-B5-O6 -177°; C4-B5-O6-H15 177°; C4-B5-O7-H16 -178°; C3-C4-C8-C9 -128°	6.72

### C=C/C=C(\B(O)O)C(C)=O

conformer	shape	ΔE (kcal/mol)
1	C1-C2-C3-C4 -180°; C3-C4-B5-O6 -4°; C4-B5-O6-H15 -180°; C4-B5-O7-H16 0°; C3-C4-C8-C9 4°; hydrogen bond O7-H···O10 1.79 Å	0.00
2	C1-C2-C3-C4 -179°; C3-C4-B5-O6 125°; C4-B5-O6-H15 -5°; C4-B5-O7-H16 178°; C3-C4-C8-C9 165°	8.37
3	C1-C2-C3-C4 180°; C3-C4-B5-O6 102°; C4-B5-O6-H15 -4°; C4-B5-O7-H16 0°; C3-C4-C8-C9 176°	9.35
4	C1-C2-C3-C4 179°; C3-C4-B5-O6 31°; C4-B5-O6-H15 -178°; C4-B5-O7-H16 179°; C3-C4-C8-C9 -161°	10.34

### CO/C(C)=N\CCC(C)=O

conformer	shape	ΔE (kcal/mol)
1	C1-O2-C3-C4 6°; C3-N5-C6-C7 173°; N5-C6-C7-C8 -63°; C6-C7-C8-C9 111°	0.00
2	C1-O2-C3-C4 -4°; C3-N5-C6-C7 81°; N5-C6-C7-C8 50°; C6-C7-C8-C9 49°	0.32
3	C1-O2-C3-C4 0°; C3-N5-C6-C7 -179°; N5-C6-C7-C8 -180°; C6-C7-C8-C9 -180°	0.45

### C/N=C(/CC(F)(F)F)OC(F)(F)F

conformer	shape	ΔE (kcal/mol)
1	N2-C3-C4-C5 98°; C3-C4-C5-F6 -179°; N2-C3-O9-C10 131°; C3-O9-C10-F11 80°	0.00
2	N2-C3-C4-C5 115°; C3-C4-C5-F6 -172°; N2-C3-O9-C10 102°; C3-O9-C10-F11 68°	0.05
3	N2-C3-C4-C5 71°; C3-C4-C5-F6 55°; N2-C3-O9-C10 -116°; C3-O9-C10-F11 -70°	1.92

### C/N=C(\CC(F)(F)F)OC(F)(F)F

conformer	shape	ΔE (kcal/mol)
1	N2-C3-C4-C5 -88°; C3-C4-C5-F6 62°; N2-C3-O9-C10 2°; C3-O9-C10-F11 178°	0.00
2	N2-C3-C4-C5 -97°; C3-C4-C5-F6 59°; N2-C3-O9-C10 4°; C3-O9-C10-F11 60°	0.62
3	N2-C3-C4-C5 98°; C3-C4-C5-F6 61°; N2-C3-O9-C10 127°; C3-O9-C10-F11 83°	4.84
4	N2-C3-C4-C5 78°; C3-C4-C5-F6 57°; N2-C3-O9-C10 -117°; C3-O9-C10-F11 -74°	5.69

### N[C@@H]1CCC[C@H](C2CC2)N1

conformer	shape	ΔE (kcal/mol)
1	H11-N1-C2-C3 69°; C5-C6-C7-C8 -149°; N1 on C2 equatorial; C7 on C6 equatorial	0.00
2	H11-N1-C2-C3 -176°; C5-C6-C7-C8 156°; N1 on C2 equatorial; C7 on C6 equatorial	0.28
3	H11-N1-C2-C3 56°; C5-C6-C7-C8 157°; N1 on C2 equatorial; C7 on C6 equatorial	0.43
4	H11-N1-C2-C3 53°; C5-C6-C7-C8 -93°; N1 on C2 equatorial; C7 on C6 equatorial	0.80
5	H11-N1-C2-C3 68°; C5-C6-C7-C8 -45°; N1 on C2 equatorial; C7 on C6 equatorial	1.00